Computed conformers (gas phase, atoms numbered as in the SMILES, hydrogens last, ±0.1 kcal/mol):

c1cnc2cc(CCN3CC[C@H]4C[C@H]4C3)ccc2c1:

{"conformer": "1", "shape": "C5-C6-C7-C8 -93°; C6-C7-C8-N9 -63°; C7-C8-N9-C10 -79°", "energy_above_the_lowest_kcal_per_mol": 0.00}
{"conformer": "2", "shape": "C5-C6-C7-C8 -98°; C6-C7-C8-N9 59°; C7-C8-N9-C10 -165°", "energy_above_the_lowest_kcal_per_mol": 0.29}
{"conformer": "3", "shape": "C5-C6-C7-C8 -87°; C6-C7-C8-N9 -178°; C7-C8-N9-C10 -75°", "energy_above_the_lowest_kcal_per_mol": 0.60}
{"conformer": "4", "shape": "C5-C6-C7-C8 -98°; C6-C7-C8-N9 171°; C7-C8-N9-C10 -171°", "energy_above_the_lowest_kcal_per_mol": 0.76}
{"conformer": "5", "shape": "C5-C6-C7-C8 -23°; C6-C7-C8-N9 -54°; C7-C8-N9-C10 -69°", "energy_above_the_lowest_kcal_per_mol": 1.32}

CC(C)c1nc2c([nH]1)C[C@H]([C@H](C)c1ccnnc1)[C@@]2(O)Cl:

{"conformer": "1", "shape": "C1-C2-C4-N5 -53°; C9-C10-C11-C12 177°; C10-C11-C13-C14 65°; C10-C19-O20-H40 -164°", "energy_above_the_lowest_kcal_per_mol": 0.00}
{"conformer": "2", "shape": "C1-C2-C4-N5 -161°; C9-C10-C11-C12 176°; C10-C11-C13-C14 64°; C10-C19-O20-H40 -164°", "energy_above_the_lowest_kcal_per_mol": 0.19}
{"conformer": "3", "shape": "C1-C2-C4-N5 -42°; C9-C10-C11-C12 174°; C10-C11-C13-C14 -122°; C10-C19-O20-H40 -165°", "energy_above_the_lowest_kcal_per_mol": 0.20}
{"conformer": "4", "shape": "C1-C2-C4-N5 -69°; C9-C10-C11-C12 174°; C10-C11-C13-C14 -119°; C10-C19-O20-H40 -165°", "energy_above_the_lowest_kcal_per_mol": 0.30}
{"conformer": "5", "shape": "C1-C2-C4-N5 -130°; C9-C10-C11-C12 175°; C10-C11-C13-C14 -115°; C10-C19-O20-H40 -166°", "energy_above_the_lowest_kcal_per_mol": 0.52}

CC(C)c1nc2c([nH]1)C[C@H]([C@@H](C)c1ccnnc1)[C@]2(O)Cl:

{"conformer": "1", "shape": "C1-C2-C4-N5 43°; C9-C10-C11-C12 55°; C10-C11-C13-C14 118°; C10-C19-O20-H40 165°", "energy_above_the_lowest_kcal_per_mol": 0.00}
{"conformer": "2", "shape": "C1-C2-C4-N5 155°; C9-C10-C11-C12 55°; C10-C11-C13-C14 119°; C10-C19-O20-H40 165°", "energy_above_the_lowest_kcal_per_mol": 0.22}
{"conformer": "3", "shape": "C1-C2-C4-N5 39°; C9-C10-C11-C12 56°; C10-C11-C13-C14 -58°; C10-C19-O20-H40 168°", "energy_above_the_lowest_kcal_per_mol": 0.22}
{"conformer": "4", "shape": "C1-C2-C4-N5 59°; C9-C10-C11-C12 57°; C10-C11-C13-C14 -51°; C10-C19-O20-H40 167°", "energy_above_the_lowest_kcal_per_mol": 0.22}
{"conformer": "5", "shape": "C1-C2-C4-N5 105°; C9-C10-C11-C12 58°; C10-C11-C13-C14 -49°; C10-C19-O20-H40 166°", "energy_above_the_lowest_kcal_per_mol": 0.48}

CC(C)c1nc2c([nH]1)C[C@H]([C@@H](C)c1ccnnc1)[C@@]2(O)Cl:

{"conformer": "1", "shape": "C1-C2-C4-N5 -23°; C9-C10-C11-C12 55°; C10-C11-C13-C14 -66°; C10-C19-O20-H40 -170°", "energy_above_the_lowest_kcal_per_mol": 0.00}
{"conformer": "2", "shape": "C1-C2-C4-N5 31°; C9-C10-C11-C12 54°; C10-C11-C13-C14 -66°; C10-C19-O20-H40 -169°", "energy_above_the_lowest_kcal_per_mol": 0.11}
{"conformer": "3", "shape": "C1-C2-C4-N5 -130°; C9-C10-C11-C12 55°; C10-C11-C13-C14 -64°; C10-C19-O20-H40 -169°", "energy_above_the_lowest_kcal_per_mol": 0.24}
{"conformer": "4", "shape": "C1-C2-C4-N5 -39°; C9-C10-C11-C12 174°; C10-C11-C13-C14 -81°; C10-C19-O20-H40 -170°", "energy_above_the_lowest_kcal_per_mol": 0.25}
{"conformer": "5", "shape": "C1-C2-C4-N5 137°; C9-C10-C11-C12 -55°; C10-C11-C13-C14 -108°; C10-C19-O20-H40 -171°", "energy_above_the_lowest_kcal_per_mol": 0.35}

[N-]=[N+]=NC/C=C\CCl:

{"conformer": "1", "shape": "N2-N3-C4-C5 57°; N3-C4-C5-C6 -104°; C5-C6-C7-Cl8 -111°", "energy_above_the_lowest_kcal_per_mol": 0.00}
{"conformer": "2", "shape": "N2-N3-C4-C5 -60°; N3-C4-C5-C6 -91°; C5-C6-C7-Cl8 -107°", "energy_above_the_lowest_kcal_per_mol": 1.11}
{"conformer": "3", "shape": "N2-N3-C4-C5 52°; N3-C4-C5-C6 52°; C5-C6-C7-Cl8 -110°", "energy_above_the_lowest_kcal_per_mol": 1.18}
{"conformer": "4", "shape": "N2-N3-C4-C5 -169°; N3-C4-C5-C6 -119°; C5-C6-C7-Cl8 -111°", "energy_above_the_lowest_kcal_per_mol": 1.44}
{"conformer": "5", "shape": "N2-N3-C4-C5 178°; N3-C4-C5-C6 143°; C5-C6-C7-Cl8 -118°", "energy_above_the_lowest_kcal_per_mol": 1.61}

O=C(O)[C@H](O)/C=C/C(=O)[N+](=O)[O-]:

{"conformer": "1", "shape": "O1-C2-O3-H13 0°; O1-C2-C4-O5 2°; C2-C4-O5-H15 -1°; C2-C4-C6-C7 120°; C6-C7-C8-O9 -1°; hydrogen bond O5-H···O1 2.06 Å", "energy_above_the_lowest_kcal_per_mol": 0.00}
{"conformer": "2", "shape": "O1-C2-O3-H13 1°; O1-C2-C4-O5 0°; C2-C4-O5-H15 2°; C2-C4-C6-C7 121°; C6-C7-C8-O9 -179°; hydrogen bond O5-H···O1 2.06 Å", "energy_above_the_lowest_kcal_per_mol": 0.48}
{"conformer": "3", "shape": "O1-C2-O3-H13 1°; O1-C2-C4-O5 4°; C2-C4-O5-H15 -3°; C2-C4-C6-C7 -111°; C6-C7-C8-O9 -3°; hydrogen bond O5-H···O1 2.05 Å", "energy_above_the_lowest_kcal_per_mol": 1.74}
{"conformer": "4", "shape": "O1-C2-O3-H13 1°; O1-C2-C4-O5 4°; C2-C4-O5-H15 -2°; C2-C4-C6-C7 -108°; C6-C7-C8-O9 179°; hydrogen bond O5-H···O1 2.05 Å", "energy_above_the_lowest_kcal_per_mol": 2.63}
{"conformer": "5", "shape": "O1-C2-O3-H13 0°; O1-C2-C4-O5 165°; C2-C4-O5-H15 35°; C2-C4-C6-C7 129°; C6-C7-C8-O9 -2°", "energy_above_the_lowest_kcal_per_mol": 2.93}